Bond dissociation enthalpy by substituent, calculated (isolated molecules, 298.15 K, from a machine-learned potential, ±2 kJ/mol)

{"substituent": "acetyl", "molecule": "CC(=O)C1CCN(N(C)C)C(=O)C1", "product": "CC(=O)C1[CH]C(=O)N(N(C)C)CC1 + [H]", "bond_dissociation_enthalpy_kj_per_mol": 398.5}
{"substituent": "cyclopropyl", "molecule": "CN(C)N1CCC(C2CC2)CC1=O", "product": "CN(C)N1CCC(C2CC2)[CH]C1=O + [H]", "bond_dissociation_enthalpy_kj_per_mol": 394.4}
{"substituent": "nitro", "molecule": "CN(C)N1CCC([N+](=O)[O-])CC1=O", "product": "CN(C)N1CCC([N+](=O)[O-])[CH]C1=O + [H]", "bond_dissociation_enthalpy_kj_per_mol": 403.2}
{"substituent": "isopropyl", "molecule": "CC(C)C1CCN(N(C)C)C(=O)C1", "product": "CC(C)C1[CH]C(=O)N(N(C)C)CC1 + [H]", "bond_dissociation_enthalpy_kj_per_mol": 392.8}
{"substituent": "ethyl", "molecule": "CCC1CCN(N(C)C)C(=O)C1", "product": "CCC1[CH]C(=O)N(N(C)C)CC1 + [H]", "bond_dissociation_enthalpy_kj_per_mol": 394.1}
{"substituent": "mercapto", "molecule": "CN(C)N1CCC(S)CC1=O", "product": "CN(C)N1CCC(S)[CH]C1=O + [H]", "bond_dissociation_enthalpy_kj_per_mol": 390.6}
{"substituent": "hydroxymethyl", "molecule": "CN(C)N1CCC(CO)CC1=O", "product": "CN(C)N1CCC(CO)[CH]C1=O + [H]", "bond_dissociation_enthalpy_kj_per_mol": 395.1}
{"substituent": "methylthio", "molecule": "CSC1CCN(N(C)C)C(=O)C1", "product": "CSC1[CH]C(=O)N(N(C)C)CC1 + [H]", "bond_dissociation_enthalpy_kj_per_mol": 390.2}
{"substituent": "carboxy", "molecule": "CN(C)N1CCC(C(=O)O)CC1=O", "product": "CN(C)N1CCC(C(=O)O)[CH]C1=O + [H]", "bond_dissociation_enthalpy_kj_per_mol": 397.4}
{"substituent": "acetoxy", "molecule": "CC(=O)OC1CCN(N(C)C)C(=O)C1", "product": "CC(=O)OC1[CH]C(=O)N(N(C)C)CC1 + [H]", "bond_dissociation_enthalpy_kj_per_mol": 401.3}
{"substituent": "amino", "molecule": "CN(C)N1CCC(N)CC1=O", "product": "CN(C)N1CCC(N)[CH]C1=O + [H]", "bond_dissociation_enthalpy_kj_per_mol": 397.9}
{"substituent": "acetamido", "molecule": "CC(=O)NC1CCN(N(C)C)C(=O)C1", "product": "CC(=O)NC1[CH]C(=O)N(N(C)C)CC1 + [H]", "bond_dissociation_enthalpy_kj_per_mol": 397.0}
{"substituent": "trifluoromethyl", "molecule": "CN(C)N1CCC(C(F)(F)F)CC1=O", "product": "CN(C)N1CCC(C(F)(F)F)[CH]C1=O + [H]", "bond_dissociation_enthalpy_kj_per_mol": 399.4}
{"substituent": "carbamoyl", "molecule": "CN(C)N1CCC(C(N)=O)CC1=O", "product": "CN(C)N1CCC(C(N)=O)[CH]C1=O + [H]", "bond_dissociation_enthalpy_kj_per_mol": 393.0}
{"substituent": "methoxy", "molecule": "COC1CCN(N(C)C)C(=O)C1", "product": "COC1[CH]C(=O)N(N(C)C)CC1 + [H]", "bond_dissociation_enthalpy_kj_per_mol": 400.8}
{"substituent": "fluoro", "molecule": "CN(C)N1CCC(F)CC1=O", "product": "CN(C)N1CCC(F)[CH]C1=O + [H]", "bond_dissociation_enthalpy_kj_per_mol": 403.6}
{"substituent": "phenyl", "molecule": "CN(C)N1CCC(c2ccccc2)CC1=O", "product": "CN(C)N1CCC(c2ccccc2)[CH]C1=O + [H]", "bond_dissociation_enthalpy_kj_per_mol": 392.6}
{"substituent": "methylsulfonyl", "molecule": "CN(C)N1CCC(S(C)(=O)=O)CC1=O", "product": "CN(C)N1CCC(S(C)(=O)=O)[CH]C1=O + [H]", "bond_dissociation_enthalpy_kj_per_mol": 397.0}
{"substituent": "dimethylamino", "molecule": "CN(C)C1CCN(N(C)C)C(=O)C1", "product": "CN(C)C1[CH]C(=O)N(N(C)C)CC1 + [H]", "bond_dissociation_enthalpy_kj_per_mol": 394.1}
{"substituent": "cyano", "molecule": "CN(C)N1CCC(C#N)CC1=O", "product": "CN(C)N1CCC(C#N)[CH]C1=O + [H]", "bond_dissociation_enthalpy_kj_per_mol": 401.5}

{"substituent": "methylsulfonyloxy", "molecule": "CN(C)Cc1cccc(OS(C)(=O)=O)c1", "product": "CN(C)Cc1c[c]cc(OS(C)(=O)=O)c1 + [H]", "bond_dissociation_enthalpy_kj_per_mol": 473.1}
{"substituent": "4-methoxyphenyl", "molecule": "COc1ccc(-c2cccc(CN(C)C)c2)cc1", "product": "COc1ccc(-c2c[c]cc(CN(C)C)c2)cc1 + [H]", "bond_dissociation_enthalpy_kj_per_mol": 470.5}
{"substituent": "nitro", "molecule": "CN(C)Cc1cccc([N+](=O)[O-])c1", "product": "CN(C)Cc1c[c]cc([N+](=O)[O-])c1 + [H]", "bond_dissociation_enthalpy_kj_per_mol": 473.6}
{"substituent": "dimethoxyphosphoryl", "molecule": "COP(=O)(OC)c1cccc(CN(C)C)c1", "product": "COP(=O)(OC)c1c[c]cc(CN(C)C)c1 + [H]", "bond_dissociation_enthalpy_kj_per_mol": 471.1}
{"substituent": "carboxy", "molecule": "CN(C)Cc1cccc(C(=O)O)c1", "product": "CN(C)Cc1c[c]cc(C(=O)O)c1 + [H]", "bond_dissociation_enthalpy_kj_per_mol": 471.7}
{"substituent": "nitroamino", "molecule": "CN(C)Cc1cccc(N[N+](=O)[O-])c1", "product": "CN(C)Cc1c[c]cc(N[N+](=O)[O-])c1 + [H]", "bond_dissociation_enthalpy_kj_per_mol": 473.1}
{"substituent": "H", "molecule": "CN(C)Cc1ccccc1", "product": "CN(C)Cc1c[c]ccc1 + [H]", "bond_dissociation_enthalpy_kj_per_mol": 470.2}
{"substituent": "bromo", "molecule": "CN(C)Cc1cccc(Br)c1", "product": "CN(C)Cc1c[c]cc(Br)c1 + [H]", "bond_dissociation_enthalpy_kj_per_mol": 470.7}

{"substituent": "acetyl", "molecule": "COC(=O)CNS(=O)(=O)CC(C)=O", "product": "COC(=O)[CH]NS(=O)(=O)CC(C)=O + [H]", "bond_dissociation_enthalpy_kj_per_mol": 366.1}
{"substituent": "hydroxymethyl", "molecule": "COC(=O)CNS(=O)(=O)CCO", "product": "COC(=O)[CH]NS(=O)(=O)CCO + [H]", "bond_dissociation_enthalpy_kj_per_mol": 358.5}
{"substituent": "aminomethyl", "molecule": "COC(=O)CNS(=O)(=O)CCN", "product": "COC(=O)[CH]NS(=O)(=O)CCN + [H]", "bond_dissociation_enthalpy_kj_per_mol": 375.0}
{"substituent": "bromo", "molecule": "COC(=O)CNS(=O)(=O)CBr", "product": "COC(=O)[CH]NS(=O)(=O)CBr + [H]", "bond_dissociation_enthalpy_kj_per_mol": 361.2}
{"substituent": "carbamoyl", "molecule": "COC(=O)CNS(=O)(=O)CC(N)=O", "product": "COC(=O)[CH]NS(=O)(=O)CC(N)=O + [H]", "bond_dissociation_enthalpy_kj_per_mol": 364.9}
{"substituent": "vinyl", "molecule": "C=CCS(=O)(=O)NCC(=O)OC", "product": "C=CCS(=O)(=O)N[CH]C(=O)OC + [H]", "bond_dissociation_enthalpy_kj_per_mol": 353.6}
{"substituent": "cyclopropyl", "molecule": "COC(=O)CNS(=O)(=O)CC1CC1", "product": "COC(=O)[CH]NS(=O)(=O)CC1CC1 + [H]", "bond_dissociation_enthalpy_kj_per_mol": 356.9}
{"substituent": "benzyl", "molecule": "COC(=O)CNS(=O)(=O)CCc1ccccc1", "product": "COC(=O)[CH]NS(=O)(=O)CCc1ccccc1 + [H]", "bond_dissociation_enthalpy_kj_per_mol": 357.0}
{"substituent": "ethynyl", "molecule": "C#CCS(=O)(=O)NCC(=O)OC", "product": "C#CCS(=O)(=O)N[CH]C(=O)OC + [H]", "bond_dissociation_enthalpy_kj_per_mol": 359.4}
{"substituent": "methylthio", "molecule": "COC(=O)CNS(=O)(=O)CSC", "product": "COC(=O)[CH]NS(=O)(=O)CSC + [H]", "bond_dissociation_enthalpy_kj_per_mol": 355.8}
{"substituent": "hydroxy", "molecule": "COC(=O)CNS(=O)(=O)CO", "product": "COC(=O)[CH]NS(=O)(=O)CO + [H]", "bond_dissociation_enthalpy_kj_per_mol": 366.7}
{"substituent": "tert-butyl", "molecule": "COC(=O)CNS(=O)(=O)CC(C)(C)C", "product": "COC(=O)[CH]NS(=O)(=O)CC(C)(C)C + [H]", "bond_dissociation_enthalpy_kj_per_mol": 357.4}
{"substituent": "methoxycarbonyl", "molecule": "COC(=O)CNS(=O)(=O)CC(=O)OC", "product": "COC(=O)[CH]NS(=O)(=O)CC(=O)OC + [H]", "bond_dissociation_enthalpy_kj_per_mol": 370.0}
{"substituent": "phenyl", "molecule": "COC(=O)CNS(=O)(=O)Cc1ccccc1", "product": "COC(=O)[CH]NS(=O)(=O)Cc1ccccc1 + [H]", "bond_dissociation_enthalpy_kj_per_mol": 358.5}
{"substituent": "H", "molecule": "COC(=O)CNS(C)(=O)=O", "product": "COC(=O)[CH]NS(C)(=O)=O + [H]", "bond_dissociation_enthalpy_kj_per_mol": 358.7}
{"substituent": "fluoro", "molecule": "COC(=O)CNS(=O)(=O)CF", "product": "COC(=O)[CH]NS(=O)(=O)CF + [H]", "bond_dissociation_enthalpy_kj_per_mol": 366.6}
{"substituent": "formyl", "molecule": "COC(=O)CNS(=O)(=O)CC=O", "product": "COC(=O)[CH]NS(=O)(=O)CC=O + [H]", "bond_dissociation_enthalpy_kj_per_mol": 368.2}
{"substituent": "methyl", "molecule": "CCS(=O)(=O)NCC(=O)OC", "product": "CCS(=O)(=O)N[CH]C(=O)OC + [H]", "bond_dissociation_enthalpy_kj_per_mol": 359.8}
{"substituent": "carboxy", "molecule": "COC(=O)CNS(=O)(=O)CC(=O)O", "product": "COC(=O)[CH]NS(=O)(=O)CC(=O)O + [H]", "bond_dissociation_enthalpy_kj_per_mol": 372.1}
{"substituent": "amino", "molecule": "COC(=O)CNS(=O)(=O)CN", "product": "COC(=O)[CH]NS(=O)(=O)CN + [H]", "bond_dissociation_enthalpy_kj_per_mol": 357.9}